Distorted molecules, calculated positions (Å) and forces (eV/Å, ±0.009). Atoms in the order of the SMILES, hydrogens last

CC(=O)c1cc(-c2ccc(C)cc2)[nH]n1

Energy above the relaxed shape: 7.229 eV

atom x y z Fx Fy Fz
C1 -2.912 2.385 3.891 1.277 2.068 0.464
C2 -2.223 2.755 2.500 -0.482 -3.545 5.545
O3 -1.909 3.841 2.245 0.793 4.313 -2.161
C4 -1.690 1.561 1.914 4.391 -2.954 -4.044
C5 -0.624 1.483 0.689 -5.474 -0.777 5.949
C6 -0.415 0.208 0.479 0.775 -0.666 0.904
C7 0.442 -0.345 -0.469 2.362 -2.706 -5.561
C8 1.262 -1.661 -0.232 -10.463 9.472 12.487
C9 1.815 -2.162 -1.121 9.240 -6.873 -15.688
C10 1.968 -1.592 -2.605 1.588 -5.114 5.585
C11 2.826 -2.362 -3.547 0.464 4.223 -2.212
C12 1.306 -0.506 -2.759 -2.520 5.277 -4.974
C13 0.433 0.154 -1.903 2.680 -5.902 7.582
N14 -0.956 -0.497 1.471 -3.022 7.641 2.302
N15 -1.740 0.361 2.462 1.021 -1.219 -2.915
H16 -3.333 3.288 4.379 0.617 -0.147 -0.470
H17 -2.200 1.905 4.679 -1.500 0.274 -1.950
H18 -3.769 1.906 3.532 -1.234 -1.932 0.412
H19 -0.603 2.353 0.295 1.338 5.248 -3.636
H20 1.163 -2.145 0.758 0.155 0.553 -0.478
H21 2.344 -3.103 -1.027 0.047 -0.121 0.145
H22 3.899 -1.974 -3.565 -1.287 -0.468 0.268
H23 2.394 -2.004 -4.545 0.852 -1.220 0.844
H24 2.860 -3.390 -3.424 -0.332 -1.845 0.211
H25 1.254 0.027 -3.779 0.605 -1.074 1.109
H26 0.047 1.049 -1.946 -2.253 4.416 -1.340
H27 -1.000 -1.327 1.807 0.367 -6.923 1.626

N#C[C@](O)([SiH3])COc1ccccc1

Energy above the relaxed shape: 4.043 eV

atom x y z Fx Fy Fz
N1 2.637 2.844 -0.743 1.160 -0.022 -0.069
C2 1.633 2.527 -0.279 -0.358 0.742 -1.119
C3 0.240 2.434 0.090 -0.363 -0.836 2.065
O4 -0.685 2.768 -0.892 0.009 1.541 0.514
Si5 0.023 3.730 1.620 -1.755 -3.571 0.090
C6 0.006 0.975 0.568 6.941 0.452 -2.351
O7 0.194 0.113 -0.579 0.308 1.615 -0.896
C8 -0.055 -1.218 -0.589 -1.111 2.329 6.350
C9 -0.470 -1.861 0.603 1.364 6.472 1.059
C10 -0.659 -3.139 0.578 -0.234 -6.443 0.697
C11 -0.544 -3.949 -0.543 2.643 10.677 -3.178
C12 0.072 -3.159 -1.833 -4.288 -8.588 1.994
C13 0.175 -1.884 -1.692 1.428 4.772 -6.558
H14 -0.731 2.052 -1.492 -0.015 -1.199 -1.127
H15 0.986 3.326 2.655 0.144 0.270 -0.055
H16 -1.409 3.402 2.123 1.104 0.377 -0.278
H17 0.068 4.998 1.088 0.335 1.985 -0.673
H18 0.858 0.787 1.268 -1.314 -0.305 0.152
H19 -0.917 0.933 0.815 -6.014 -0.771 2.668
H20 -0.483 -1.347 1.664 -0.036 -0.682 -2.587
H21 -0.684 -3.575 1.573 -0.755 -0.546 -0.208
H22 -0.497 -4.878 -0.618 -0.106 -8.011 -0.128
H23 -0.052 -3.790 -2.794 0.921 1.511 1.548
H24 0.356 -1.165 -2.639 -0.010 -1.770 2.089